Conformers, computed (isolated molecules, atoms numbered as in the SMILES, hydrogens last, from a machine-learned potential, ±0.4 kJ/mol)

CP(C)C[C@](C)(CF)N(O)[C@H]1CCN[C@@H]2CCC[C@@H]21

| conformer | shape | relative energy (kJ/mol) |
| --- | --- | --- |
| 1 | C1-P2-C4-C5 160°; P2-C4-C5-C6 54°; C4-C5-C7-F8 -45°; C4-C5-N9-O10 -175°; C5-N9-O10-H33 113°; N9 on C11 equatorial; C16 on C15 axial; C18 on C19 equatorial | 0.0 |
| 2 | C1-P2-C4-C5 94°; P2-C4-C5-C6 71°; C4-C5-C7-F8 178°; C4-C5-N9-O10 50°; C5-N9-O10-H33 117°; N9 on C11 equatorial; C16 on C15 axial; C18 on C19 equatorial | 7.3 |
| 3 | C1-P2-C4-C5 99°; P2-C4-C5-C6 67°; C4-C5-C7-F8 -62°; C4-C5-N9-O10 170°; C5-N9-O10-H33 -109°; N9 on C11 axial; C16 on C15 equatorial; C18 on C19 axial | 8.6 |
| 4 | C1-P2-C4-C5 84°; P2-C4-C5-C6 -78°; C4-C5-C7-F8 54°; C4-C5-N9-O10 27°; C5-N9-O10-H33 -73°; N9 on C11 equatorial; C16 on C15 axial; C18 on C19 equatorial | 18.2 |
| 5 | C1-P2-C4-C5 171°; P2-C4-C5-C6 -65°; C4-C5-C7-F8 56°; C4-C5-N9-O10 69°; C5-N9-O10-H33 -114° | 18.4 |

CP(C)C[C@](C)(CF)N(O)[C@@H]1CCN[C@H]2CCC[C@@H]21

| conformer | shape | relative energy (kJ/mol) |
| --- | --- | --- |
| 1 | C1-P2-C4-C5 77°; P2-C4-C5-C6 -83°; C4-C5-C7-F8 158°; C4-C5-N9-O10 -73°; C5-N9-O10-H33 106°; N9 on C11 axial; C16 on C15 equatorial; C18 on C19 equatorial | 0.0 |
| 2 | C1-P2-C4-C5 93°; P2-C4-C5-C6 61°; C4-C5-C7-F8 71°; C4-C5-N9-O10 -174°; C5-N9-O10-H33 108°; N9 on C11 axial; C16 on C15 equatorial; C18 on C19 equatorial | 1.9 |
| 3 | C1-P2-C4-C5 -98°; P2-C4-C5-C6 51°; C4-C5-C7-F8 -46°; C4-C5-N9-O10 -54°; C5-N9-O10-H33 -114° | 5.2 |

CP(C)C[C@](C)(CNO)N1CCCCC[C@H]1CCO

| conformer | shape | relative energy (kJ/mol) |
| --- | --- | --- |
| 1 | C1-P2-C4-C5 -94°; P2-C4-C5-C6 172°; C4-C5-C7-N8 176°; C5-C7-N8-O9 -172°; C7-N8-O9-H34 -128°; hydrogen bond O19-H···N10 1.94 Å | 0.0 |
| 2 | C1-P2-C4-C5 -161°; P2-C4-C5-C6 61°; C4-C5-C7-N8 176°; C5-C7-N8-O9 91°; C7-N8-O9-H34 -127°; hydrogen bond O9-H···O19 2.13 Å; hydrogen bond O19-H···N10 1.81 Å | 0.0 |
| 3 | C1-P2-C4-C5 163°; P2-C4-C5-C6 54°; C4-C5-C7-N8 -167°; C5-C7-N8-O9 -164°; C7-N8-O9-H34 51° | 11.3 |
| 4 | C1-P2-C4-C5 -102°; P2-C4-C5-C6 -52°; C4-C5-C7-N8 62°; C5-C7-N8-O9 99°; C7-N8-O9-H34 -123°; hydrogen bond O19-H···N10 1.93 Å | 13.8 |
| 5 | C1-P2-C4-C5 -169°; P2-C4-C5-C6 54°; C4-C5-C7-N8 -57°; C5-C7-N8-O9 165°; C7-N8-O9-H34 124°; hydrogen bond O19-H···N10 1.91 Å | 13.9 |